Effects of one substituent, calculated (gas phase, 298.15 K, ±0.03 eV)

Bond dissociation enthalpy:

substituent: molecule | product | bond dissociation enthalpy (eV)
- acetoxy: CC(=O)OCC(=S)[N+](=O)[O-] | CC(=O)O[CH]C(=S)[N+](=O)[O-] + [H] | 3.379
- 4-nitrophenyl: O=[N+]([O-])C(=S)Cc1ccc([N+](=O)[O-])cc1 | O=[N+]([O-])C(=S)[CH]c1ccc([N+](=O)[O-])cc1 + [H] | 3.394
- 4-pyridyl: O=[N+]([O-])C(=S)Cc1ccncc1 | O=[N+]([O-])C(=S)[CH]c1ccncc1 + [H] | 3.406
- methoxymethyl: COCCC(=S)[N+](=O)[O-] | COC[CH]C(=S)[N+](=O)[O-] + [H] | 3.535
- H: CC(=S)[N+](=O)[O-] | [CH2]C(=S)[N+](=O)[O-] + [H] | 3.609

Exchange of bromine for amino with N:

substituent: molecule | product | reaction enthalpy (eV)
- nitro: O=[N+]([O-])CBr | NC[N+](=O)[O-] + Br | -0.238
- phenoxy: BrCOc1ccccc1 | NCOc1ccccc1 + Br | -0.030
- methylsulfinyl: CS(=O)CBr | CS(=O)CN + Br | 0.029
- methoxy: COCBr | COCN + Br | 0.065
- tert-butyl: CC(C)(C)CBr | CC(C)(C)CN + Br | 0.273

Hydrolysis of the C(=O)-O bond with O:

- acetyl: C=CC(OC(C)=O)C(C)=O | C=CC(O)C(C)=O + CC(=O)O | 0.030
- methylthio: C=CC(OC(C)=O)SC | C=CC(O)SC + CC(=O)O | 0.030
- carboxymethyl: C=CC(CC(=O)O)OC(C)=O | C=CC(O)CC(=O)O + CC(=O)O | 0.063
- fluoromethyl: C=CC(CF)OC(C)=O | C=CC(O)CF + CC(=O)O | 0.065
- dihydroxyboryl: C=CC(OC(C)=O)B(O)O | C=CC(O)B(O)O + CC(=O)O | 0.079